## Electron affinities of radicals, computed (isolated molecules, 298.15 K, machine-learned potential, ±0.5 kcal/mol)

radical: anion, electron affinity (kcal/mol)
C[Si](C)(C)CC=C=CC[NH]: C[Si](C)(C)CC=C=CC[NH-], 25.3
C[Si](C)(C)CC=C=C[O]: C[Si](C)(C)CC=C=C[O-], 45.6
Cc1ccc(C=C=C[CH]C=O)cc1: Cc1ccc(C=C=C[CH-]C=O)cc1, 48.3
CSCC=C=CCC[O]: CSCC=C=CCC[O-], 54.0